Geometry (calculated, gas phase, Å, at the energy minimum)

COCC[N+](C)(C)[O-], C5H13NO2

21
COCC[N+](C)(C)[O-] C5H13NO2
C -0.49 -3.03 -0.39
O -0.29 -1.82 0.29
C -1.10 -0.79 -0.24
C -0.81 0.50 0.47
N 0.33 1.26 -0.14
C 1.61 0.51 -0.02
C 0.45 2.55 0.57
O 0.06 1.50 -1.46
H -1.53 -3.36 -0.33
H 0.15 -3.78 0.08
H -0.22 -2.94 -1.45
H -2.15 -1.05 -0.10
H -0.91 -0.64 -1.31
H -1.66 1.17 0.38
H -0.59 0.31 1.53
H 1.83 0.30 1.03
H 1.50 -0.41 -0.57
H 2.37 1.14 -0.47
H 0.65 2.39 1.63
H -0.48 3.09 0.42
H 1.27 3.10 0.09

Rotational constants (GHz): 4.156, 1.124, 1.091

COc1ccc(CC[N+](C)(C)[O-])cc1, C11H17NO2

31
COc1ccc(CC[N+](C)(C)[O-])cc1 C11H17NO2
C -2.97 3.50 -2.88
O -2.95 2.08 -2.91
C -2.26 1.46 -1.92
C -1.59 2.12 -0.89
C -0.91 1.38 0.08
C -0.89 -0.01 0.04
C -0.12 -0.79 1.07
C 1.34 -0.91 0.66
N 2.22 -1.36 1.78
C 3.62 -1.38 1.28
C 1.85 -2.73 2.23
O 2.13 -0.49 2.83
C -1.57 -0.65 -1.00
C -2.25 0.07 -1.97
H -1.97 3.91 -2.96
H -3.56 3.80 -3.74
H -3.44 3.87 -1.97
H -1.58 3.20 -0.83
H -0.39 1.90 0.87
H -0.56 -1.78 1.19
H -0.13 -0.29 2.04
H 1.46 -1.59 -0.19
H 1.72 0.08 0.39
H 4.25 -1.68 2.12
H 3.87 -0.36 1.00
H 3.73 -2.06 0.44
H 2.57 -3.00 3.00
H 1.88 -3.43 1.39
H 0.86 -2.67 2.66
H -1.58 -1.74 -1.04
H -2.78 -0.43 -2.77

Rotational constants (GHz): 2.077, 0.252, 0.242

C[N+](C)([O-])CC[C@H]1CO1, C6H13NO2

22
C[N+](C)([O-])CC[C@H]1CO1 C6H13NO2
C 0.96 1.98 -0.08
N 0.15 1.15 -1.01
C -0.90 2.00 -1.62
O 0.95 0.65 -2.00
C -0.53 0.03 -0.27
C 0.46 -0.98 0.27
C -0.28 -2.17 0.80
C 0.15 -2.85 2.02
O -0.98 -1.96 2.04
H 1.77 1.36 0.29
H 0.34 2.35 0.73
H 1.37 2.79 -0.67
H -1.45 1.38 -2.31
H -0.39 2.79 -2.17
H -1.55 2.42 -0.85
H -1.14 0.46 0.53
H -1.18 -0.44 -1.01
H 1.06 -0.56 1.08
H 1.12 -1.26 -0.55
H -0.85 -2.74 0.08
H 1.02 -2.49 2.54
H -0.10 -3.90 2.17

Rotational constants (GHz): 3.842, 0.756, 0.744

C[N+](C)([O-])CCCl, C4H10ClNO

17
C[N+](C)([O-])CCCl C4H10ClNO
C -0.01 -1.44 0.46
N -0.53 -0.06 0.28
C -1.83 -0.12 -0.42
O -0.70 0.53 1.51
C 0.40 0.78 -0.54
C 1.71 1.04 0.16
Cl 2.97 -0.17 -0.26
H 0.16 -1.91 -0.50
H 0.91 -1.38 1.03
H -0.76 -1.97 1.04
H -1.72 -0.59 -1.39
H -2.50 -0.68 0.22
H -2.19 0.90 -0.51
H 0.55 0.32 -1.52
H -0.12 1.73 -0.65
H 1.55 1.01 1.23
H 2.12 2.00 -0.13

Rotational constants (GHz): 4.223, 1.214, 1.159

C[N+](C)([O-])CCF, C4H10FNO

17
C[N+](C)([O-])CCF C4H10FNO
C 0.65 1.47 -0.95
N -0.21 0.45 -0.32
C -0.61 0.91 1.03
O -1.33 0.26 -1.09
C 0.56 -0.84 -0.25
C -0.27 -1.97 0.29
F -0.26 -1.96 1.68
H 0.89 1.12 -1.95
H 1.55 1.63 -0.36
H 0.06 2.38 -1.03
H -1.28 0.17 1.45
H 0.26 1.04 1.66
H -1.14 1.85 0.89
H 0.82 -1.05 -1.28
H 1.46 -0.70 0.35
H -1.30 -1.86 -0.06
H 0.15 -2.92 -0.04

Rotational constants (GHz): 4.449, 1.778, 1.690